Conformers (calculated, gas phase, atoms numbered as in the SMILES, hydrogens last, machine-learned potential, ±0.1 kcal/mol):

CC(C)[C@@H]1CCCOc2c[nH]nc21

| conformer | shape | ΔE (kcal/mol) |
| --- | --- | --- |
| 1 | C1-C2-C4-C5 -175° | 0.00 |
| 2 | C1-C2-C4-C5 -73° | 0.99 |
| 3 | C1-C2-C4-C5 -72° | 2.04 |
| 4 | C1-C2-C4-C5 -164° | 2.24 |
| 5 | C1-C2-C4-C5 -56° | 2.24 |

CC(C)[C@@H]1CCCS[C@@H](S[C@@H]2S[C@@H]2O)NC1

| conformer | shape | ΔE (kcal/mol) |
| --- | --- | --- |
| 1 | C1-C2-C4-C5 -69°; S8-C9-S10-C11 -165°; C9-S10-C11-S12 159°; S12-C13-O14-H34 -55° | 0.00 |
| 2 | C1-C2-C4-C5 66°; S8-C9-S10-C11 -155°; C9-S10-C11-S12 -61°; S12-C13-O14-H34 -56° | 0.14 |
| 3 | C1-C2-C4-C5 63°; S8-C9-S10-C11 -71°; C9-S10-C11-S12 -54°; S12-C13-O14-H34 -54° | 0.57 |
| 4 | C1-C2-C4-C5 62°; S8-C9-S10-C11 -62°; C9-S10-C11-S12 180°; S12-C13-O14-H34 -65° | 1.28 |
| 5 | C1-C2-C4-C5 -175°; S8-C9-S10-C11 42°; C9-S10-C11-S12 141°; S12-C13-O14-H34 -106°; hydrogen bond O14-H···N15 1.82 Å | 2.57 |

CC(C)[C@@H]1CCCS[C@@H](S[C@H]2S[C@@H]2O)NC1

| conformer | shape | ΔE (kcal/mol) |
| --- | --- | --- |
| 1 | C1-C2-C4-C5 -69°; S8-C9-S10-C11 -172°; C9-S10-C11-S12 60°; S12-C13-O14-H34 83° | 0.00 |
| 2 | C1-C2-C4-C5 -171°; S8-C9-S10-C11 -165°; C9-S10-C11-S12 -162°; S12-C13-O14-H34 -28° | 0.76 |
| 3 | C1-C2-C4-C5 -68°; S8-C9-S10-C11 -70°; C9-S10-C11-S12 -156°; S12-C13-O14-H34 -34° | 1.57 |
| 4 | C1-C2-C4-C5 -70°; S8-C9-S10-C11 -68°; C9-S10-C11-S12 -164°; S12-C13-O14-H34 -35° | 2.40 |
| 5 | C1-C2-C4-C5 -172°; S8-C9-S10-C11 -81°; C9-S10-C11-S12 84°; S12-C13-O14-H34 -27° | 2.49 |

CC(C)[C@@H]1CCCS[C@@H](S[C@H]2S[C@H]2O)NC1

| conformer | shape | ΔE (kcal/mol) |
| --- | --- | --- |
| 1 | C1-C2-C4-C5 -56°; S8-C9-S10-C11 168°; C9-S10-C11-S12 -170°; S12-C13-O14-H34 50° | 0.00 |
| 2 | C1-C2-C4-C5 -179°; S8-C9-S10-C11 168°; C9-S10-C11-S12 -168°; S12-C13-O14-H34 48° | 0.92 |
| 3 | C1-C2-C4-C5 -176°; S8-C9-S10-C11 -55°; C9-S10-C11-S12 -155°; S12-C13-O14-H34 51° | 1.83 |
| 4 | C1-C2-C4-C5 178°; S8-C9-S10-C11 -50°; C9-S10-C11-S12 -161°; S12-C13-O14-H34 54° | 2.54 |
| 5 | C1-C2-C4-C5 -72°; S8-C9-S10-C11 -51°; C9-S10-C11-S12 -162°; S12-C13-O14-H34 54° | 2.78 |

CC(C)[C@@H]1CCCS[C@@H]1[C@H](C)c1nccc2c1CCCC2

| conformer | shape | ΔE (kcal/mol) |
| --- | --- | --- |
| 1 | C1-C2-C4-C5 -174°; S8-C9-C10-C11 43°; C9-C10-C12-N13 56°; C2 on C4 equatorial; C10 on C9 axial | 0.00 |
| 2 | C1-C2-C4-C5 174°; S8-C9-C10-C11 162°; C9-C10-C12-N13 -125°; C2 on C4 equatorial; C10 on C9 axial | 0.40 |
| 3 | C1-C2-C4-C5 -97°; S8-C9-C10-C11 164°; C9-C10-C12-N13 54°; C2 on C4 equatorial; C10 on C9 axial | 1.68 |
| 4 | C1-C2-C4-C5 -59°; S8-C9-C10-C11 173°; C9-C10-C12-N13 69° | 3.51 |
| 5 | C1-C2-C4-C5 91°; S8-C9-C10-C11 170°; C9-C10-C12-N13 68°; C2 on C4 axial; C10 on C9 equatorial | 3.95 |

CC(C)[C@@H]1CCCS[C@H]1[C@@H](C)c1nccc2c1CCCC2

| conformer | shape | ΔE (kcal/mol) |
| --- | --- | --- |
| 1 | C1-C2-C4-C5 -152°; S8-C9-C10-C11 175°; C9-C10-C12-N13 -61°; C2 on C4 axial; C10 on C9 axial | 0.00 |
| 2 | C1-C2-C4-C5 -169°; S8-C9-C10-C11 -178°; C9-C10-C12-N13 -51° | 0.37 |
| 3 | C1-C2-C4-C5 -79°; S8-C9-C10-C11 60°; C9-C10-C12-N13 -93° | 0.57 |
| 4 | C1-C2-C4-C5 -171°; S8-C9-C10-C11 72°; C9-C10-C12-N13 -94° | 1.75 |
| 5 | C1-C2-C4-C5 73°; S8-C9-C10-C11 -165°; C9-C10-C12-N13 126° | 1.95 |